# Proton affinities, computed (gas phase, 298.15 K, machine-learned potential, ±0.4 kcal/mol)

## C#Cc1oc(C(=O)O)cc1Br

| ion formed | atom | proton affinity (kcal/mol) |
| --- | --- | --- |
| C#Cc1oc(C(O)=[OH+])cc1Br | O | 197.5 |

## vinyl alcohol (C=CO)

| ion formed | atom | proton affinity (kcal/mol) |
| --- | --- | --- |
| C=C[OH2+] | O | 171.8 |